Relaxed molecules, computed positions (Å). Atoms in no particular order

atom x y z
C1 0.105 1.650 -1.121
N2 -0.695 1.613 -2.224
C3 -0.366 0.751 -0.199
C4 0.973 -1.744 0.656
H5 1.060 0.716 1.370
H6 0.886 -1.587 -0.422
N7 -1.631 0.731 -2.036
H8 -2.042 -0.520 -0.477
C9 0.047 0.349 1.178
H10 0.843 -2.798 0.879
H11 1.966 -1.424 0.981
O12 -0.034 -1.047 1.367
H13 -0.621 0.787 1.919
H14 0.952 2.309 -1.060
N15 -1.443 0.215 -0.811

Bonds of each atom but hydrogen, with their lengths:
C1: N2 1.363, C3 1.371, H14 1.075
N2: C1 1.363, N7 1.300
C3: C1 1.371, C9 1.493, N15 1.350
C4: H6 1.093, H10 1.085, H11 1.093, O12 1.416
N7: N2 1.300, N15 1.342
C9: C3 1.493, H5 1.094, O12 1.411, H13 1.090
O12: C4 1.416, C9 1.411
N15: C3 1.350, N7 1.342, H8 1.005

Aromatic bonds: C1:N2, C1:C3, N2:N7, C3:N15, N7:N15

SMILES: COCc1cnn[nH]1

Atoms in the order of the SMILES: C4, O12, C9, C3, C1, N2, N7, N15

---

atom x y z
C1 -0.681 -0.818 1.790
H2 1.371 -1.096 2.360
C3 -0.856 0.664 1.932
N4 -0.574 2.334 -1.830
S5 -1.940 -1.811 1.165
C6 0.702 2.037 -1.215
H7 -1.854 0.914 2.287
H8 0.763 -1.489 -2.375
H9 -1.333 -4.154 0.865
O10 1.634 1.307 0.855
C11 0.478 -0.668 -1.721
S12 1.513 0.711 -2.229
H13 -1.369 1.475 -0.002
H14 1.429 2.851 -1.246
H15 0.681 -0.928 -0.683
H16 -0.568 -0.411 -1.873
H17 1.088 -3.655 1.755
H18 -0.758 3.328 -1.783
C19 0.458 -1.544 1.999
O20 1.092 1.035 -3.619
C21 0.620 1.543 0.216
N22 -0.633 1.366 0.680
C23 0.308 -2.916 1.656
C24 -0.942 -3.203 1.184
H25 -0.132 1.033 2.654
H26 -0.499 2.097 -2.820

Bonds of each atom but hydrogen, with their lengths:
C1: C3 1.499, S5 1.721, C19 1.367
C3: C1 1.499, H7 1.088, N22 1.453, H25 1.087
N4: C6 1.447, H18 1.012, H26 1.021
S5: C1 1.721, C24 1.713
C6: N4 1.447, S12 1.856, H14 1.092, C21 1.516
O10: C21 1.222
C11: H8 1.088, S12 1.797, H15 1.089, H16 1.088
S12: C6 1.856, C11 1.797, O20 1.488
C19: C1 1.367, H2 1.079, C23 1.422
O20: S12 1.488
C21: C6 1.516, O10 1.222, N22 1.348
N22: C3 1.453, H13 1.009, C21 1.348
C23: H17 1.079, C19 1.422, C24 1.367
C24: S5 1.713, H9 1.077, C23 1.367

Double bonds: O10=C21, S12=O20
Aromatic bonds: C1:S5, C1:C19, S5:C24, C19:C23, C23:C24

SMILES: C[S@@](=O)[C@@H](N)C(=O)NCc1cccs1

Atoms in the order of the SMILES: C11, S12, O20, C6, N4, C21, O10, N22, C3, C1, C19, C23, C24, S5

---

atom x y z
N1 -2.349 0.393 -0.143
H2 0.804 -1.456 1.550
O3 -0.075 -1.724 1.837
C4 -0.133 1.043 0.815
H5 -1.808 0.308 1.862
H6 -1.888 -1.926 0.957
H7 -0.583 -1.585 -0.171
C8 -1.350 0.131 0.886
O9 0.493 0.971 -0.484
H10 2.993 -0.405 -2.065
H11 0.596 0.799 1.583
H12 -2.767 1.304 -0.017
C13 2.115 0.227 -2.000
O14 1.996 -0.526 0.277
C15 1.554 0.162 -0.613
H16 2.366 1.255 -2.247
H17 -0.438 2.083 0.915
C18 -0.978 -1.347 0.823
H19 -1.909 0.397 -1.055
H20 1.361 -0.108 -2.710

Bonds of each atom but hydrogen, with their lengths:
N1: C8 1.458, H12 1.010, H19 1.013
O3: H2 0.963, C18 1.409
C4: C8 1.522, O9 1.444, H11 1.087, H17 1.088
C8: N1 1.458, C4 1.522, H5 1.093, C18 1.525
O9: C4 1.444, C15 1.340
C13: H10 1.084, C15 1.498, H16 1.087, H20 1.089
O14: C15 1.209
C15: O9 1.340, C13 1.498, O14 1.209
C18: O3 1.409, H6 1.087, H7 1.096, C8 1.525

Double bond: O14=C15

SMILES: CC(=O)OC[C@@H](N)CO

Atoms in the order of the SMILES: C13, C15, O14, O9, C4, C8, N1, C18, O3

---

atom x y z
H1 -0.389 1.306 1.946
H2 0.089 -2.592 -0.925
H3 2.487 -0.572 0.858
Si4 0.105 -0.422 0.246
H5 -0.078 -0.262 2.697
H6 2.308 -0.413 -0.887
C7 -0.565 0.235 1.856
C8 -0.256 -2.234 0.045
O9 -1.515 -0.206 -1.987
H10 -0.228 2.123 -2.392
H11 -1.325 -2.428 0.107
H12 -1.637 0.054 1.940
C13 -0.830 0.437 -1.211
C14 -0.731 1.935 -1.445
F15 -0.003 2.539 -0.431
C16 1.927 -0.063 0.073
H17 -1.728 2.373 -1.466
H18 0.244 -2.815 0.822
H19 2.125 1.005 0.152

Bonds of each atom but hydrogen, with their lengths:
Si4: C7 1.864, C8 1.859, C13 1.933, C16 1.865
C7: H1 1.089, Si4 1.864, H5 1.092, H12 1.090
C8: H2 1.090, Si4 1.859, H11 1.088, H18 1.091
O9: C13 1.219
C13: Si4 1.933, O9 1.219, C14 1.519
C14: H10 1.089, C13 1.519, F15 1.387, H17 1.089
F15: C14 1.387
C16: H3 1.090, Si4 1.865, H6 1.091, H19 1.089

Double bond: O9=C13

SMILES: C[Si](C)(C)C(=O)CF

Atoms in the order of the SMILES: C8, Si4, C7, C16, C13, O9, C14, F15

---

atom x y z
H1 0.468 0.781 -4.243
C2 0.351 0.792 -3.160
H3 0.605 -2.585 1.810
H4 0.850 0.937 -0.499
H5 1.808 1.512 2.287
Cl6 2.061 -1.064 -0.531
H7 -2.248 0.516 1.333
H8 1.352 0.473 3.636
C9 -0.550 -0.555 -1.181
C10 0.561 -0.086 -0.252
H11 -0.859 -1.564 -0.900
C12 -0.206 -0.546 -2.667
N13 -1.220 2.772 -2.471
H14 1.337 0.976 -2.731
H15 -1.202 1.925 1.489
H16 -1.619 0.974 2.912
H17 -0.443 -2.022 3.115
C18 -1.373 0.911 1.851
C19 -0.240 -1.938 2.046
H20 -1.100 -0.795 -3.237
H21 0.541 -1.310 -2.879
C22 -0.518 1.913 -2.798
C23 1.575 0.484 2.568
H24 -1.116 -2.314 1.515
Si25 0.128 -0.168 1.594
H26 2.465 -0.121 2.402
H27 -1.406 0.104 -1.006

Bonds of each atom but hydrogen, with their lengths:
C2: H1 1.089, C12 1.531, H14 1.091, C22 1.464
Cl6: C10 1.812
C9: C10 1.522, H11 1.092, C12 1.525, H27 1.094
C10: H4 1.091, Cl6 1.812, C9 1.522, Si25 1.898
C12: C2 1.531, C9 1.525, H20 1.089, H21 1.089
N13: C22 1.157
C18: H7 1.091, H15 1.090, H16 1.091, Si25 1.866
C19: H3 1.090, H17 1.091, H24 1.091, Si25 1.863
C22: C2 1.464, N13 1.157
C23: H5 1.091, H8 1.091, Si25 1.862, H26 1.089
Si25: C10 1.898, C18 1.866, C19 1.863, C23 1.862

Triple bond: N13#C22

SMILES: C[Si](C)(C)[C@@H](Cl)CCCC#N

Atoms in the order of the SMILES: C19, Si25, C23, C18, C10, Cl6, C9, C12, C2, C22, N13

---

atom x y z
H1 1.313 -3.758 0.133
H2 2.162 -3.635 -1.425
C3 -0.664 -0.387 -0.682
H4 -1.134 -1.811 -1.895
H5 -1.973 -0.296 1.014
H6 -2.261 0.943 -0.215
H7 -0.190 3.488 2.567
C8 -0.066 3.577 1.491
O9 -0.896 2.631 0.811
H10 0.977 3.407 1.237
C11 0.295 -1.361 -0.015
H12 0.728 0.011 -2.091
H13 -0.391 4.551 1.145
O14 -1.626 -1.129 -1.425
N15 0.108 0.532 -1.485
C16 -1.491 0.400 0.330
O17 0.179 1.019 1.942
H18 -0.512 1.080 -2.067
H19 2.626 -2.578 -0.071
O20 0.866 -2.128 -1.061
C21 -0.639 1.352 1.121
H22 1.063 -0.825 0.542
C23 1.791 -3.074 -0.572
H24 -0.262 -2.010 0.668

Bonds of each atom but hydrogen, with their lengths:
C3: C11 1.521, O14 1.424, N15 1.444, C16 1.526
C8: H7 1.087, O9 1.430, H10 1.087, H13 1.084
O9: C8 1.430, C21 1.341
C11: C3 1.521, O20 1.417, H22 1.090, H24 1.095
O14: C3 1.424, H4 0.963
N15: C3 1.444, H12 1.011, H18 1.012
C16: C3 1.526, H5 1.088, H6 1.088, C21 1.503
O17: C21 1.206
O20: C11 1.417, C23 1.411
C21: O9 1.341, C16 1.503, O17 1.206
C23: H1 1.092, H2 1.086, H19 1.093, O20 1.411

Double bond: O17=C21

SMILES: COC[C@@](N)(O)CC(=O)OC

Atoms in the order of the SMILES: C23, O20, C11, C3, N15, O14, C16, C21, O17, O9, C8

---

atom x y z
C1 0.969 -2.222 -0.572
H2 2.055 0.159 1.714
O3 -1.914 1.602 -0.318
C4 -2.874 1.424 0.588
C5 -1.171 0.454 -0.753
C6 2.938 -0.658 -1.772
C7 1.994 -2.832 -1.292
H8 2.037 -3.906 -1.392
C9 1.911 -0.064 -1.055
C10 -3.607 2.700 0.862
H11 -1.727 -0.767 1.287
C12 2.967 -2.043 -1.885
H13 0.207 -2.821 -0.097
H14 3.710 -0.063 -2.236
O15 0.253 0.955 1.038
H16 -2.893 3.485 1.098
H17 1.373 1.535 2.607
H18 -1.852 -0.329 -1.085
C19 0.921 -0.838 -0.449
H20 1.881 1.012 -0.948
Cl21 4.242 -2.795 -2.783
C22 -0.212 -0.146 0.295
C23 1.136 0.607 2.096
H24 -0.599 0.828 -1.594
H25 -4.297 2.551 1.684
O26 -0.835 -1.100 1.098
H27 0.660 -0.085 2.787
O28 -3.124 0.360 1.111
H29 -4.149 3.001 -0.031

Bonds of each atom but hydrogen, with their lengths:
C1: C7 1.393, H13 1.079, C19 1.390
O3: C4 1.332, C5 1.435
C4: O3 1.332, C10 1.497, O28 1.212
C5: O3 1.435, H18 1.090, C22 1.542, H24 1.084
C6: C9 1.386, C12 1.390, H14 1.079
C7: C1 1.393, H8 1.080, C12 1.386
C9: C6 1.386, C19 1.395, H20 1.082
C10: C4 1.497, H16 1.087, H25 1.084, H29 1.087
C12: C6 1.390, C7 1.386, Cl21 1.731
O15: C22 1.407, C23 1.421
C19: C1 1.390, C9 1.395, C22 1.522
Cl21: C12 1.731
C22: C5 1.542, O15 1.407, C19 1.522, O26 1.394
C23: H2 1.091, O15 1.421, H17 1.086, H27 1.088
O26: H11 0.971, C22 1.394
O28: C4 1.212

Double bond: C4=O28
Aromatic bonds: C1:C7, C1:C19, C6:C9, C6:C12, C7:C12, C9:C19

SMILES: CO[C@@](O)(COC(C)=O)c1ccc(Cl)cc1

Atoms in the order of the SMILES: C23, O15, C22, O26, C5, O3, C4, C10, O28, C19, C1, C7, C12, Cl21, C6, C9

---

atom x y z
H1 -0.371 2.460 -2.770
C2 -0.563 1.554 -2.202
H3 -1.856 2.526 -0.805
C4 1.323 -1.679 1.312
H5 -2.400 -0.511 1.223
C6 -2.196 0.401 0.680
H7 2.632 -1.527 -0.383
O8 0.518 1.464 -1.261
H9 -2.360 -0.489 -1.205
H10 0.279 -1.582 3.248
C11 -1.884 1.652 -1.456
H12 3.191 -0.687 1.087
O13 1.902 -2.555 2.280
C14 0.930 0.232 -0.974
O15 1.797 0.322 0.036
C16 1.211 -1.387 2.737
H17 -2.004 1.296 1.258
C18 -2.182 0.426 -0.651
H19 1.846 -0.623 3.169
H20 -0.535 0.691 -2.863
H21 -2.667 1.818 -2.200
H22 0.466 -2.081 0.788
C23 2.326 -0.937 0.479
O24 0.599 -0.785 -1.526

Bonds of each atom but hydrogen, with their lengths:
C2: H1 1.086, O8 1.436, C11 1.520, H20 1.087
C4: O13 1.428, C16 1.459, H22 1.082, C23 1.500
C6: H5 1.081, H17 1.083, C18 1.331
O8: C2 1.436, C14 1.330
C11: C2 1.520, H3 1.090, C18 1.497, H21 1.093
O13: C4 1.428, C16 1.432
C14: O8 1.330, O15 1.334, O24 1.204
O15: C14 1.334, C23 1.436
C16: C4 1.459, H10 1.081, O13 1.432, H19 1.083
C18: C6 1.331, H9 1.084, C11 1.497
C23: C4 1.500, H7 1.088, H12 1.086, O15 1.436
O24: C14 1.204

Double bonds: C6=C18, C14=O24

SMILES: C=CCCOC(=O)OC[C@@H]1CO1

Atoms in the order of the SMILES: C6, C18, C11, C2, O8, C14, O24, O15, C23, C4, C16, O13